**Bond lengths and angles (computed, isolated molecules, atoms numbered as in the SMILES, hydrogens last)**

C=C/C=C/C(=O)C(F)F:

bond: length (Å)
C1=C2: 1.339
C2-C3: 1.447
C3=C4: 1.344
C4-C5: 1.470
C5=O6: 1.213
C5-C7: 1.527
C7-F8: 1.356
C7-F9: 1.356
C1-H10: 1.082
C1-H11: 1.079
C2-H12: 1.083
C3-H13: 1.085
C4-H14: 1.082
C7-H15: 1.087

angle: value (degrees)
C1-C2-C3: 122.5
C2-C3-C4: 123.9
C3-C4-C5: 120.5
C4-C5-O6: 125.2
C4-C5-C7: 116.2
O6-C5-C7: 118.7
C5-C7-F8: 109.3
C5-C7-F9: 109.4
F8-C7-F9: 107.3

Cc1ccc(O[C@@H](OCc2cc(Br)ccn2)[N+](=O)[O-])cn1:

bond: length (Å)
C1-C2: 1.498
C2:C3: 1.390
C3:C4: 1.391
C4:C5: 1.384
C5-O6: 1.380
O6-C7: 1.382
C7-O8: 1.356
O8-C9: 1.442
C9-C10: 1.506
C10:C11: 1.394
C11:C12: 1.384
C12-Br13: 1.883
C12:C14: 1.387
C14:C15: 1.388
C15:N16: 1.336
C7-N17: 1.542
N17=O18: 1.217
N17-O19: 1.216
C5:C20: 1.392
C20:N21: 1.327
N21:C2: 1.342
N16:C10: 1.334
C1-H22: 1.088
C1-H23: 1.088
C1-H24: 1.090
C3-H25: 1.081
C4-H26: 1.080
C7-H27: 1.088
C9-H28: 1.085
C9-H29: 1.088
C11-H30: 1.080
C14-H31: 1.079
C15-H32: 1.082
C20-H33: 1.083

angle: value (degrees)
C1-C2-C3: 121.9
C1-C2-N21: 116.5
C3-C2-N21: 121.6
C2-C3-C4: 120.1
C3-C4-C5: 117.6
C4-C5-O6: 125.5
C4-C5-C20: 119.1
O6-C5-C20: 115.3
C5-O6-C7: 117.2
O6-C7-O8: 115.4
O6-C7-N17: 102.7
O8-C7-N17: 112.2
C7-O8-C9: 116.4
O8-C9-C10: 111.9